Geometry and vibrations, computed (isolated molecules, Å, at the energy minimum)

Cc1ccc2cc(F)oc2c1, C9H7FO

Harmonic vibrations (cm^-1): 28, 112, 194, 242, 292, 365, 368, 434, 442, 533, 576, 606, 647, 688, 752, 773, 780, 825, 850, 876, 952, 963, 1003, 1024, 1064, 1135, 1157, 1172, 1230, 1297, 1314, 1364, 1380, 1418, 1463, 1497, 1503, 1533, 1632, 1678, 1687, 3039, 3106, 3129, 3177, 3201, 3202, 3284
Zero-point energy: 85.8 kcal/mol
Entropy at 298.15 K (vibrations below 60 cm^-1 counted as 60): 385.2 J/(mol K)
Rotational constants (GHz): 3.269, 0.707, 0.584

18
Cc1ccc2cc(F)oc2c1
C -1.9291 1.9692 1.0137
C -0.8781 1.0486 0.4581
C 0.1376 1.5553 -0.3691
C 1.1136 0.7447 -0.9316
C 1.0761 -0.6226 -0.6599
C 1.8703 -1.7740 -1.0254
C 1.2635 -2.7984 -0.4002
F 1.5421 -4.0769 -0.3742
O 0.1783 -2.4650 0.3269
C 0.0584 -1.1037 0.1659
C -0.9206 -0.3154 0.7375
H -2.3224 1.5932 1.9563
H -2.7654 2.0678 0.3205
H -1.5242 2.9648 1.1861
H 0.1566 2.6185 -0.5693
H 1.8835 1.1677 -1.5610
H 2.7427 -1.8321 -1.6487
H -1.6828 -0.7414 1.3744

O=S(=O)(N[C@@H]1CCC[C@H]2CCCC[C@H]2C1)c1nnns1, C12H20N4O2S2

Harmonic vibrations (cm^-1): 16, 21, 36, 64, 80, 105, 140, 152, 161, 173, 227, 260, 279, 293, 302, 332, 347, 367, 392, 413, 428, 449, 471, 492, 499, 538, 549, 592, 602, 612, 650, 664, 667, 738, 749, 811, 830, 855, 862, 866, 895, 923, 926, 937, 970, 977, 985, 996, 1024, 1032, 1042, 1068, 1081, 1093, 1108, 1115, 1136, 1138, 1163, 1174, 1205, 1216, 1231, 1244, 1251, 1265, 1273, 1291, 1306, 1318, 1332, 1336, 1357, 1369, 1375, 1380, 1382, 1388, 1393, 1400, 1404, 1407, 1414, 1420, 1431, 1462, 1482, 1488, 1492, 1492, 1497, 1498, 1506, 1510, 2994, 3007, 3012, 3015, 3017, 3022, 3023, 3026, 3034, 3043, 3048, 3058, 3066, 3069, 3074, 3076, 3079, 3079, 3086, 3572
Zero-point energy: 208.8 kcal/mol
Entropy at 298.15 K (vibrations below 60 cm^-1 counted as 60): 574.9 J/(mol K)
Rotational constants (GHz): 0.651, 0.153, 0.138

40
O=S(=O)(N[C@@H]1CCC[C@H]2CCCC[C@H]2C1)c1nnns1
O -1.2761 1.5467 3.9012
S -1.7465 1.4649 2.5642
O -1.8085 2.5967 1.7042
N -0.9604 0.2878 1.8231
C -1.2569 -0.0326 0.4059
C -1.3635 -1.5471 0.2563
C -0.0544 -2.3383 0.3010
C 0.8050 -2.1453 -0.9504
C 1.7412 -0.9285 -0.9663
C 2.0616 -0.5562 -2.4152
C 2.9943 0.6429 -2.5271
C 2.4145 1.8366 -1.7783
C 2.1679 1.4671 -0.3213
C 1.2185 0.2746 -0.1678
C -0.2317 0.6485 -0.5004
C -3.4313 0.8921 2.6724
N -3.7269 -0.3767 2.7856
N -5.0708 -0.5509 2.8789
N -5.7703 0.5184 2.8393
S -4.8032 1.8777 2.6693
H -0.7880 -0.4957 2.4381
H -2.2412 0.3854 0.1776
H -2.0513 -1.9070 1.0251
H -1.8423 -1.7461 -0.7053
H -0.3218 -3.3927 0.3815
H 0.5213 -2.1076 1.2025
H 0.1305 -2.0843 -1.8109
H 1.4113 -3.0379 -1.1152
H 2.6830 -1.2206 -0.4868
H 2.4875 -1.4252 -2.9225
H 1.1255 -0.3262 -2.9357
H 3.9682 0.3894 -2.0971
H 3.1646 0.8897 -3.5761
H 1.4747 2.1405 -2.2497
H 3.0883 2.6922 -1.8389
H 1.7673 2.3174 0.2341
H 3.1276 1.2113 0.1384
H 1.2417 0.0057 0.8905
H -0.4822 0.4084 -1.5369
H -0.3673 1.7253 -0.3873

C=C[C@@H](CC)OC#N, C6H9NO

Harmonic vibrations (cm^-1): 48, 84, 108, 150, 217, 229, 313, 348, 443, 480, 520, 633, 706, 763, 845, 921, 963, 979, 1019, 1047, 1086, 1118, 1154, 1210, 1292, 1313, 1325, 1364, 1405, 1426, 1472, 1488, 1509, 1513, 1698, 2294, 3043, 3047, 3086, 3111, 3123, 3134, 3148, 3163, 3244
Zero-point energy: 88.0 kcal/mol
Entropy at 298.15 K (vibrations below 60 cm^-1 counted as 60): 390.9 J/(mol K)
Rotational constants (GHz): 2.324, 1.786, 1.178

17
C=C[C@@H](CC)OC#N
C -1.9242 -1.1085 -1.6147
C -1.4434 -0.2643 -0.7053
C -0.1346 -0.4720 -0.0233
C 0.8442 0.6663 -0.2279
C 2.1731 0.4461 0.4787
O -0.3648 -0.6818 1.4273
C -0.8475 0.3437 2.0377
N -1.2784 1.2610 2.6053
H -2.8640 -0.9219 -2.1127
H -1.3859 -2.0071 -1.8862
H -1.9899 0.6327 -0.4362
H 0.3049 -1.4229 -0.3165
H 0.9923 0.7595 -1.3049
H 0.3775 1.5956 0.1069
H 2.0414 0.3910 1.5574
H 2.8585 1.2638 0.2666
H 2.6408 -0.4812 0.1479